Calculated bonds broken and formed (isolated molecules, 298.15 K, bond dissociation enthalpies in kcal/mol, machine-learned potential, ±0.5 kcal/mol)

O=[N+]([O-])Cc1nnns1 + hydrogen peroxide, OO → water, O + O=[N+]([O-])C(O)c1nnns1; broken H-C in O=[N+]([O-])Cc1nnns1 88.4, O-O in hydrogen peroxide, OO 50.1; formed H-O in water, O 118.6, C-O in O=[N+]([O-])C(O)c1nnns1 85.2; ΔH 138.5 - 203.8 = -65.3 kcal/mol

COCOCF + chloromethane, CCl → methane, C + FCOCOCCl; broken H-C in COCOCF 97.5, C-Cl in chloromethane, CCl 83.6; formed H-C in methane, C 104.7, C-Cl in FCOCOCCl 83.4; ΔH 181.1 - 188.1 = -7.0 kcal/mol

FCC=CCC(F)(F)F + hydrogen fluoride, F → fluorine, FF + CC=CCC(F)(F)F; broken F-C in FCC=CCC(F)(F)F 97.1, F-H in hydrogen fluoride, F 136.3; formed F-F in fluorine, FF 38.3, C-H in CC=CCC(F)(F)F 87.8; ΔH 233.4 - 126.1 = 107.3 kcal/mol

CNC(=O)c1cccc(C(C)(C)C)c1 + hydrogen chloride, Cl → CNC(=O)c1cccc(Cl)c1 + isobutane, CC(C)C; broken C-C in CNC(=O)c1cccc(C(C)(C)C)c1 98.8, Cl-H in hydrogen chloride, Cl 103.0; formed C-Cl in CNC(=O)c1cccc(Cl)c1 96.7, C-H in isobutane, CC(C)C 96.8; ΔH 201.8 - 193.5 = 8.3 kcal/mol